# Electron affinities of radicals (computed, gas phase, 298.15 K, from a machine-learned potential, ±2 kJ/mol)

radical: anion; electron affinity (kJ/mol)
C[Si](C)(C)C([O])CCO: C[Si](C)(C)C([O-])CCO; 215
C[Si](C)(C)C(O)CC[O]: C[Si](C)(C)C(O)CC[O-]; 257
O=C[CH]O[SiH2]CCO: O=C[CH-]O[SiH2]CCO; 212
[CH2]S(=O)(=O)CC(N)CS: [CH2-]S(=O)(=O)CC(N)CS; 239
CS(=O)(=O)[CH]C(N)CS: CS(=O)(=O)[CH-]C(N)CS; 231
CS(=O)(=O)CC(N)C[S]: CS(=O)(=O)CC(N)C[S-]; 272
[NH]Cc1ncc[nH]1: [NH-]Cc1ncc[nH]1; 136
NCC1=NC=C[N]1: NCc1ncc[n-]1; 254